Distorted molecules, computed positions (Å) and forces (eV/Å, ±0.009). Atoms in the order of the SMILES, hydrogens last

C[C@H]1C=C(CF)C1:

Energy above the relaxed shape: 6.208 eV

atom x y z Fx Fy Fz
C1 0.242 -2.215 0.586 2.240 2.307 -7.310
C2 0.956 -0.788 -0.005 2.547 -6.071 9.502
C3 0.500 -0.136 -1.069 -1.374 -2.021 -10.198
C4 -0.071 0.790 -0.477 -5.560 11.075 -0.144
C5 -0.789 2.165 -0.891 -5.576 -10.900 1.079
F6 -2.317 2.022 0.031 3.801 0.755 -2.087
C7 0.063 0.629 0.878 5.607 -3.309 4.478
H8 -0.787 -2.182 0.528 -2.087 0.135 0.061
H9 0.659 -2.958 -0.145 -0.771 0.235 0.530
H10 0.642 -2.456 1.441 1.811 -0.840 4.850
H11 2.112 -0.988 0.230 -2.351 0.965 -0.701
H12 0.201 -0.382 -2.146 1.518 -0.008 1.243
H13 -0.305 2.928 -0.687 3.854 7.312 2.680
H14 -1.135 2.068 -1.841 -1.381 0.342 -2.570
H15 0.828 1.017 1.603 -0.263 0.872 -1.477
H16 -0.598 0.244 1.587 -2.017 -0.848 0.063

C=C[C@H](OC/C=C/C(C)(C)C)C(C)=O:

Energy above the relaxed shape: 1.671 eV

atom x y z Fx Fy Fz
C1 -2.626 0.640 -3.158 -0.290 -0.537 -0.679
C2 -1.605 -0.195 -2.908 -1.663 -0.989 -1.076
C3 -0.458 0.072 -2.083 1.138 3.871 -1.055
O4 -0.608 1.394 -1.560 0.151 -0.094 -0.196
C5 0.298 1.677 -0.535 -1.437 0.780 3.255
C6 -0.147 0.969 0.806 2.649 -0.531 -2.193
C7 0.631 0.031 1.351 0.728 -1.758 0.793
C8 0.250 -0.872 2.608 2.049 1.803 -0.940
C9 -1.080 -0.535 3.159 1.804 5.697 -1.640
C10 1.356 -0.563 3.660 -0.209 -1.702 -1.078
C11 0.294 -2.330 2.260 1.405 -1.134 -2.060
C12 0.803 0.073 -2.946 0.777 -1.922 -0.544
C13 1.184 1.293 -3.713 2.026 -1.955 -1.419
O14 1.446 -0.970 -3.034 -0.529 0.865 0.225
H15 -3.467 0.344 -3.846 1.107 0.364 0.919
H16 -2.615 1.628 -2.719 -0.205 -0.057 -0.039
H17 -1.556 -1.181 -3.352 -0.296 -0.053 -0.171
H18 -0.246 -0.567 -1.318 0.054 -2.205 2.083
H19 1.334 1.371 -0.684 0.077 0.248 -0.520
H20 0.166 2.773 -0.300 0.635 -0.966 -0.730
H21 -1.099 1.154 1.169 -1.698 0.507 0.564
H22 1.676 -0.223 0.930 -1.739 0.533 0.518
H23 -1.216 -1.038 4.000 -1.081 -2.269 3.648
H24 -1.019 0.627 3.428 -0.461 -2.316 -0.327
H25 -1.827 -0.632 2.444 -1.562 -0.441 -1.053
H26 2.326 -0.851 3.228 -0.206 0.121 0.376
H27 1.385 0.430 3.995 -0.048 1.581 0.035
H28 1.148 -1.149 4.537 0.145 -0.561 0.441
H29 0.075 -2.974 3.127 0.484 0.222 -0.259
H30 -0.474 -2.566 1.497 0.266 0.143 0.328
H31 1.320 -2.590 1.724 -1.933 0.235 1.413
H32 0.310 1.723 -4.118 -0.739 0.744 -0.611
H33 1.669 1.952 -3.040 0.359 0.947 0.536
H34 1.977 0.947 -4.512 -1.759 0.831 1.452

C#CCC(=C)/C=C\C(=C)C:

Energy above the relaxed shape: 0.502 eV

atom x y z Fx Fy Fz
C1 -3.005 -0.022 -3.021 -3.629 2.044 -2.631
C2 -2.157 -0.505 -2.392 4.587 -2.342 3.043
C3 -1.046 -1.115 -1.627 -0.183 -0.866 0.513
C4 -0.940 -0.686 -0.151 -2.226 1.686 -1.428
C5 -1.784 0.223 0.380 -0.216 0.162 -1.199
C6 0.044 -1.373 0.595 2.564 0.146 1.541
C7 1.163 -0.898 1.214 -1.130 1.104 -0.377
C8 1.713 0.473 1.269 0.022 -0.052 -0.821
C9 2.785 0.690 2.062 -1.642 2.399 -2.149
C10 1.198 1.557 0.314 1.016 0.224 1.207
H11 -3.780 0.414 -3.591 -0.135 0.067 -0.086
H12 -1.202 -2.235 -1.594 0.261 1.060 -0.295
H13 -0.048 -0.932 -2.085 -0.778 -0.108 0.014
H14 -2.569 0.737 -0.227 0.830 -0.652 0.506
H15 -1.688 0.536 1.398 0.027 -0.049 0.482
H16 -0.084 -2.420 0.685 -0.193 -1.077 -0.033
H17 1.752 -1.560 1.793 0.323 -0.902 0.341
H18 3.137 -0.026 2.683 1.138 -2.077 1.784
H19 3.242 1.674 2.051 0.069 -0.175 0.170
H20 0.223 1.919 0.652 0.299 0.123 -0.228
H21 1.960 2.375 0.280 -0.809 -0.483 0.115
H22 1.103 1.169 -0.682 -0.196 -0.230 -0.468

COC(=O)CC(=O)NCc1ccc(Cl)cc1:

Energy above the relaxed shape: 0.154 eV

atom x y z Fx Fy Fz
C1 3.406 -1.017 3.140 -0.013 0.021 0.003
O2 3.100 -1.559 1.847 -0.019 0.015 -0.019
C3 2.588 -0.681 0.981 0.021 0.004 0.035
O4 2.385 0.478 1.261 0.003 -0.020 -0.006
C5 2.353 -1.328 -0.358 -0.001 0.021 -0.014
C6 1.225 -0.793 -1.231 0.006 -0.039 0.009
O7 0.723 -1.526 -2.069 -0.007 -0.005 -0.016
N8 0.881 0.497 -1.059 0.006 0.048 0.013
C9 -0.199 1.093 -1.827 -0.016 0.004 0.014
C10 -1.550 0.900 -1.186 0.023 0.017 -0.023
C11 -2.130 1.916 -0.431 -0.015 -0.017 0.009
C12 -3.363 1.734 0.187 -0.013 0.028 0.009
C13 -4.014 0.519 0.041 0.085 0.087 -0.015
Cl14 -5.553 0.282 0.802 0.003 -0.016 -0.005
C15 -3.456 -0.509 -0.709 1.778 3.238 0.388
C16 -2.226 -0.314 -1.320 0.036 0.068 0.023
H17 4.144 -0.224 3.050 -0.009 -0.013 0.000
H18 2.506 -0.620 3.601 0.012 -0.004 -0.004
H19 3.799 -1.847 3.713 0.008 -0.004 0.004
H20 3.278 -1.214 -0.930 0.005 0.000 0.003
H21 2.193 -2.394 -0.231 0.000 -0.013 0.002
H22 1.270 0.977 -0.261 -0.008 -0.006 -0.013
H23 0.013 2.156 -1.933 0.010 -0.005 -0.001
H24 -0.182 0.637 -2.814 -0.001 0.000 -0.003
H25 -1.619 2.864 -0.324 -0.003 -0.002 -0.002
H26 -3.815 2.523 0.770 0.005 -0.012 -0.006
H27 -3.943 -1.372 -0.802 -1.892 -3.382 -0.378
H28 -1.773 -1.108 -1.898 -0.005 -0.010 -0.006

C/C(=C/N(C)C)C(=O)O:

Energy above the relaxed shape: 6.189 eV

atom x y z Fx Fy Fz
C1 1.007 2.541 0.949 -15.969 -2.546 -5.127
C2 0.465 1.043 0.792 0.505 -2.601 2.468
C3 -0.071 0.394 -0.268 0.945 5.458 -2.594
N4 -0.524 -0.910 -0.459 9.035 -0.895 2.646
C5 0.535 -1.574 -1.376 -7.435 0.758 -4.982
C6 -1.790 -1.041 -0.799 -3.454 7.332 -1.524
C7 0.691 0.091 2.131 3.859 18.370 1.447
O8 1.104 0.813 3.102 -0.742 -2.846 -2.017
O9 0.418 -1.015 2.110 -3.777 -13.047 -1.066
H10 0.270 3.057 1.542 0.912 0.213 1.000
H11 0.619 2.805 -0.107 1.358 0.558 1.137
H12 1.885 2.488 1.003 12.698 0.177 1.610
H13 -0.065 1.129 -1.274 -0.442 -1.966 2.014
H14 0.187 -2.544 -1.715 -0.228 -0.675 1.041
H15 0.285 -1.136 -2.561 1.110 -0.161 3.072
H16 1.523 -1.642 -1.245 3.518 0.702 1.582
H17 -1.921 -0.672 -1.837 -0.683 0.203 0.258
H18 -2.072 -1.928 -0.754 -2.449 -8.095 0.106
H19 -2.456 -0.508 -0.036 0.844 -0.260 -1.339
H20 -0.063 -1.178 1.227 0.397 -0.678 0.265

C=C/C=C\C:

Energy above the relaxed shape: 0.377 eV

atom x y z Fx Fy Fz
C1 -2.243 -0.273 1.021 -0.013 0.005 0.001
C2 -1.097 0.108 0.442 -0.018 -0.005 0.011
C3 0.000 -0.810 0.187 -0.071 0.109 -0.002
C4 1.176 -0.509 -0.384 -4.205 4.715 0.713
C5 1.617 0.830 -0.882 -0.102 0.082 0.032
H6 -3.045 0.427 1.200 0.001 0.004 -0.001
H7 -2.399 -1.299 1.326 0.000 -0.006 0.002
H8 -0.979 1.143 0.150 0.005 -0.009 0.002
H9 -0.168 -1.836 0.495 0.012 -0.009 0.000
H10 1.806 -1.217 -0.490 4.353 -4.897 -0.734
H11 2.540 1.136 -0.387 0.017 0.000 0.005
H12 0.876 1.606 -0.715 0.014 0.013 -0.014
H13 1.829 0.790 -1.951 0.007 -0.003 -0.016